## Acidities, computed (isolated molecules, 298.15 K, ±1.9 kJ/mol)

### NCCN=CCCO

ion formed    atom  deprotonation enthalpy (kJ/mol)
NCCN=CCC[O-]  O     1537

### NCCN=CCO

ion formed   atom  deprotonation enthalpy (kJ/mol)
NCCN=CC[O-]  O     1559

### NCCN=CCc1ccccc1

ion formed           atom  deprotonation enthalpy (kJ/mol)
[NH-]CCN=CCc1ccccc1  N     1613

### NCN=CCC(F)(F)F

ion formed          atom  deprotonation enthalpy (kJ/mol)
[NH-]CN=CCC(F)(F)F  N     1611

### NCN=CCC1CC1

ion formed       atom  deprotonation enthalpy (kJ/mol)
[NH-]CN=CCC1CC1  N     1637

### NCN=CCC=O

ion formed     atom  deprotonation enthalpy (kJ/mol)
NCN=C[CH-]C=O  C     1423
[NH-]CN=CCC=O  N     1616

### NCN=CCCl

ion formed    atom  deprotonation enthalpy (kJ/mol)
[NH-]CN=CCCl  N     1618

### NCN=CC[N+](=O)[O-]

ion formed              atom  deprotonation enthalpy (kJ/mol)
NCN=C[CH-][N+](=O)[O-]  C     1396
[NH-]CN=CC[N+](=O)[O-]  N     1598

### O=C(O)CC=NCCc1ccccc1

ion formed                atom  deprotonation enthalpy (kJ/mol)
O=C([O-])CC=NCCc1ccccc1   O     1418
O=C(O)[CH-]C=NCCc1ccccc1  C     1423

### O=C(O)CC=NCF

ion formed        atom  deprotonation enthalpy (kJ/mol)
O=C(O)[CH-]C=NCF  C     1392
O=C([O-])CC=NCF   O     1416

### O=C(O)CC=NCS

ion formed        atom  deprotonation enthalpy (kJ/mol)
O=C(O)[CH-]C=NCS  C     1396
O=C([O-])CC=NCS   O     1405
O=C(O)CC=NC[S-]   S     1410

### O=C(O)CN=CCBr

ion formed        atom  deprotonation enthalpy (kJ/mol)
O=C([O-])CN=CCBr  O     1401